# Bonds broken and formed, calculated (gas phase, 298.15 K, bond dissociation enthalpies in kJ/mol, ±2 kJ/mol)

NCC(O)CC1CC1 + Cl (hydrogen chloride) -> OC(Cl)CC1CC1 + CN (methylamine); broken C-C in NCC(O)CC1CC1 341, Cl-H in Cl (hydrogen chloride) 431; formed C-Cl in OC(Cl)CC1CC1 352, C-H in CN (methylamine) 388; ΔH 772 - 740 = 32 kJ/mol

COCOC(=O)CCl + OO (hydrogen peroxide) -> O=C(CCl)OCO + COO (methyl hydroperoxide); broken C-O in COCOC(=O)CCl 374, O-O in OO (hydrogen peroxide) 210; formed C-O in O=C(CCl)OCO 422, O-O in COO (methyl hydroperoxide) 184; ΔH 584 - 606 = -22 kJ/mol

O=C(Br)C(=O)[N+](=O)[O-] + N (ammonia) -> NBr + O=CC(=O)[N+](=O)[O-]; broken Br-C in O=C(Br)C(=O)[N+](=O)[O-] 239, N-H in N (ammonia) 449; formed Br-N in NBr 218, C-H in O=CC(=O)[N+](=O)[O-] 339; ΔH 688 - 557 = 131 kJ/mol